Bond lengths and angles (computed, isolated molecules, atoms numbered as in the SMILES, hydrogens last):

CCO[C@H]1[C@H]([C@H](O)C#N)CCC[C@H]1Oc1ccncn1:

{"bond": "C1-C2", "length_angstrom": 1.508}
{"bond": "C2-O3", "length_angstrom": 1.428}
{"bond": "O3-C4", "length_angstrom": 1.420}
{"bond": "C4-C5", "length_angstrom": 1.524}
{"bond": "C5-C6", "length_angstrom": 1.535}
{"bond": "C6-O7", "length_angstrom": 1.404}
{"bond": "C6-C8", "length_angstrom": 1.484}
{"bond": "C8#N9", "length_angstrom": 1.157}
{"bond": "C5-C10", "length_angstrom": 1.527}
{"bond": "C10-C11", "length_angstrom": 1.525}
{"bond": "C11-C12", "length_angstrom": 1.524}
{"bond": "C12-C13", "length_angstrom": 1.518}
{"bond": "C13-O14", "length_angstrom": 1.440}
{"bond": "O14-C15", "length_angstrom": 1.340}
{"bond": "C15:C16", "length_angstrom": 1.399}
{"bond": "C16:C17", "length_angstrom": 1.375}
{"bond": "C17:N18", "length_angstrom": 1.346}
{"bond": "N18:C19", "length_angstrom": 1.322}
{"bond": "C19:N20", "length_angstrom": 1.340}
{"bond": "C13-C4", "length_angstrom": 1.527}
{"bond": "N20:C15", "length_angstrom": 1.322}
{"bond": "C1-H21", "length_angstrom": 1.089}
{"bond": "C1-H22", "length_angstrom": 1.089}
{"bond": "C1-H23", "length_angstrom": 1.089}
{"bond": "C2-H24", "length_angstrom": 1.094}
{"bond": "C2-H25", "length_angstrom": 1.092}
{"bond": "C4-H26", "length_angstrom": 1.099}
{"bond": "C5-H27", "length_angstrom": 1.093}
{"bond": "C6-H28", "length_angstrom": 1.090}
{"bond": "O7-H29", "length_angstrom": 0.968}
{"bond": "C10-H30", "length_angstrom": 1.091}
{"bond": "C10-H31", "length_angstrom": 1.095}
{"bond": "C11-H32", "length_angstrom": 1.091}
{"bond": "C11-H33", "length_angstrom": 1.090}
{"bond": "C12-H34", "length_angstrom": 1.093}
{"bond": "C12-H35", "length_angstrom": 1.090}
{"bond": "C13-H36", "length_angstrom": 1.087}
{"bond": "C16-H37", "length_angstrom": 1.079}
{"bond": "C17-H38", "length_angstrom": 1.082}
{"bond": "C19-H39", "length_angstrom": 1.082}

{"angle": "C1-C2-O3", "value_degrees": 107.7}
{"angle": "C2-O3-C4", "value_degrees": 113.7}
{"angle": "O3-C4-C5", "value_degrees": 108.3}
{"angle": "O3-C4-C13", "value_degrees": 111.7}
{"angle": "C5-C4-C13", "value_degrees": 111.2}
{"angle": "C4-C5-C6", "value_degrees": 111.9}
{"angle": "C4-C5-C10", "value_degrees": 109.6}
{"angle": "C6-C5-C10", "value_degrees": 112.2}
{"angle": "C5-C6-O7", "value_degrees": 113.1}
{"angle": "C5-C6-C8", "value_degrees": 109.9}
{"angle": "O7-C6-C8", "value_degrees": 111.0}
{"angle": "C6-C8-N9", "value_degrees": 176.9}
{"angle": "C5-C10-C11", "value_degrees": 110.8}
{"angle": "C10-C11-C12", "value_degrees": 110.9}

CCO[C@H]1[C@H]([C@H](O)C#N)CCC[C@@H]1Oc1ccncn1:

{"bond": "C1-C2", "length_angstrom": 1.508}
{"bond": "C2-O3", "length_angstrom": 1.432}
{"bond": "O3-C4", "length_angstrom": 1.423}
{"bond": "C4-C5", "length_angstrom": 1.528}
{"bond": "C5-C6", "length_angstrom": 1.535}
{"bond": "C6-O7", "length_angstrom": 1.404}
{"bond": "C6-C8", "length_angstrom": 1.484}
{"bond": "C8#N9", "length_angstrom": 1.157}
{"bond": "C5-C10", "length_angstrom": 1.526}
{"bond": "C10-C11", "length_angstrom": 1.525}
{"bond": "C11-C12", "length_angstrom": 1.524}
{"bond": "C12-C13", "length_angstrom": 1.519}
{"bond": "C13-O14", "length_angstrom": 1.438}
{"bond": "O14-C15", "length_angstrom": 1.338}
{"bond": "C15:C16", "length_angstrom": 1.400}
{"bond": "C16:C17", "length_angstrom": 1.375}
{"bond": "C17:N18", "length_angstrom": 1.346}
{"bond": "N18:C19", "length_angstrom": 1.322}
{"bond": "C19:N20", "length_angstrom": 1.341}
{"bond": "C13-C4", "length_angstrom": 1.518}
{"bond": "N20:C15", "length_angstrom": 1.322}
{"bond": "C1-H21", "length_angstrom": 1.088}
{"bond": "C1-H22", "length_angstrom": 1.089}
{"bond": "C1-H23", "length_angstrom": 1.089}
{"bond": "C2-H24", "length_angstrom": 1.090}
{"bond": "C2-H25", "length_angstrom": 1.094}
{"bond": "C4-H26", "length_angstrom": 1.097}
{"bond": "C5-H27", "length_angstrom": 1.095}
{"bond": "C6-H28", "length_angstrom": 1.090}
{"bond": "O7-H29", "length_angstrom": 0.968}
{"bond": "C10-H30", "length_angstrom": 1.094}
{"bond": "C10-H31", "length_angstrom": 1.091}
{"bond": "C11-H32", "length_angstrom": 1.090}
{"bond": "C11-H33", "length_angstrom": 1.093}
{"bond": "C12-H34", "length_angstrom": 1.089}
{"bond": "C12-H35", "length_angstrom": 1.093}
{"bond": "C13-H36", "length_angstrom": 1.090}
{"bond": "C16-H37", "length_angstrom": 1.079}
{"bond": "C17-H38", "length_angstrom": 1.082}
{"bond": "C19-H39", "length_angstrom": 1.082}

{"angle": "C1-C2-O3", "value_degrees": 107.6}
{"angle": "C2-O3-C4", "value_degrees": 114.5}
{"angle": "O3-C4-C5", "value_degrees": 108.7}
{"angle": "O3-C4-C13", "value_degrees": 111.6}
{"angle": "C5-C4-C13", "value_degrees": 109.3}
{"angle": "C4-C5-C6", "value_degrees": 112.0}
{"angle": "C4-C5-C10", "value_degrees": 110.1}
{"angle": "C6-C5-C10", "value_degrees": 112.4}
{"angle": "C5-C6-O7", "value_degrees": 112.9}
{"angle": "C5-C6-C8", "value_degrees": 110.0}
{"angle": "O7-C6-C8", "value_degrees": 111.0}
{"angle": "C6-C8-N9", "value_degrees": 177.2}
{"angle": "C5-C10-C11", "value_degrees": 110.5}
{"angle": "C10-C11-C12", "value_degrees": 110.9}